Calculated isomers of C10H13NO2 (gas phase, 298.15 K, from a machine-learned potential, ±1 kJ/mol)

{"isomer": "OCCC/N=C/Oc1ccccc1", "relative_enthalpy_kj_per_mol": 0.0}
{"isomer": "OCCC/N=C\\Oc1ccccc1", "relative_enthalpy_kj_per_mol": 6.5}